Computed conformers of C=C(C)CBC(F)F (gas phase, atoms numbered as in the SMILES, hydrogens last, machine-learned potential, ±0.1 kcal/mol)

conformer	shape	energy above the lowest (kcal/mol)
1	C1-C2-C4-B5 66°; C2-C4-B5-C6 -110°; C4-B5-C6-F7 12°	0.00
2	C1-C2-C4-B5 64°; C2-C4-B5-C6 84°; C4-B5-C6-F7 125°	0.84
3	C1-C2-C4-B5 112°; C2-C4-B5-C6 -163°; C4-B5-C6-F7 -18°	3.21